Computed geometry (isolated molecules, Å, at the energy minimum)

**CCO[C@]12CCCS[C@]1(C(=O)OC)CCS2, C11H18O3S2**

34
CCO[C@]12CCCS[C@]1(C(=O)OC)CCS2
C -0.3017 1.8627 3.5263
C -1.0167 1.4406 2.2656
O -0.1191 0.6260 1.5265
C -0.4484 0.4045 0.1710
C -1.8285 -0.2180 0.0326
C -1.8906 -1.5327 0.8157
C -0.8899 -2.5753 0.3315
S 0.8410 -2.0461 0.4814
C 0.7110 -0.4542 -0.3856
C 0.5121 -0.7782 -1.8671
O -0.4836 -1.2570 -2.3519
O 1.6148 -0.5312 -2.5884
C 1.4989 -0.8807 -3.9725
C 1.9441 0.4166 -0.1525
C 1.5931 1.8283 -0.6613
S -0.2320 1.9428 -0.7970
H -0.9630 2.4631 4.1498
H 0.5796 2.4534 3.2833
H 0.0137 0.9893 4.0943
H -1.9233 0.8795 2.5102
H -1.3001 2.3102 1.6667
H -2.0463 -0.3884 -1.0177
H -2.5738 0.4790 0.4172
H -1.7175 -1.3386 1.8750
H -2.8938 -1.9520 0.7161
H -1.0855 -2.8494 -0.7029
H -0.9480 -3.4731 0.9462
H 2.4610 -0.6443 -4.4119
H 0.7068 -0.3013 -4.4394
H 1.2762 -1.9391 -4.0756
H 2.1385 0.4401 0.9153
H 2.8142 0.0212 -0.6670
H 2.0010 2.0076 -1.6525
H 1.9554 2.5948 0.0184

Rotational constants (GHz): 0.649, 0.413, 0.333

**CCO[C@]12CCN[C@@]1(C=O)CO[C@H]2C(C)(C)C, C13H23NO3**

40
CCO[C@]12CCN[C@@]1(C=O)CO[C@H]2C(C)(C)C
C 0.6542 3.3502 1.5336
C 1.1060 2.2770 0.5732
O 0.0603 1.3164 0.5055
C 0.2046 0.2194 -0.3786
C 1.6034 -0.3986 -0.4601
C 2.2674 0.2860 -1.6443
N 1.1677 0.3660 -2.6117
C -0.0774 0.5699 -1.8879
C -0.6225 1.9736 -2.0269
O -0.0853 2.8363 -2.6801
C -1.1680 -0.4519 -2.2679
O -1.1467 -1.4528 -1.2632
C -0.9508 -0.7445 -0.0516
C -0.9027 -1.7161 1.1335
C -2.2950 -2.3476 1.2358
C -0.6168 -0.9427 2.4192
C 0.1197 -2.8419 0.9713
H -0.2471 3.8348 1.1635
H 0.4398 2.9185 2.5093
H 1.4322 4.1037 1.6469
H 2.0278 1.8094 0.9284
H 1.3023 2.7060 -0.4129
H 2.1530 -0.3183 0.4757
H 1.4838 -1.4505 -0.7081
H 3.0830 -0.3071 -2.0549
H 2.6667 1.2668 -1.3690
H 1.3035 1.1285 -3.2647
H -1.5717 2.1687 -1.5019
H -0.9536 -0.9093 -3.2286
H -2.1607 0.0163 -2.2866
H -1.8161 -0.0843 0.1258
H -2.3390 -3.0113 2.0998
H -2.5264 -2.9250 0.3424
H -3.0623 -1.5814 1.3582
H 0.3782 -0.4996 2.4092
H -0.6819 -1.6212 3.2709
H -1.3370 -0.1374 2.5654
H -0.0729 -3.6056 1.7259
H 1.1401 -2.4937 1.1160
H 0.0407 -3.3070 -0.0103

Rotational constants (GHz): 0.668, 0.414, 0.343

**CCO[C@]12CCN[C@@]1(C=O)CO[C@@H]2C(C)(C)C, C13H23NO3**

40
CCO[C@]12CCN[C@@]1(C=O)CO[C@@H]2C(C)(C)C
C 1.8622 -2.8612 -0.7699
C 0.9147 -1.8248 -1.3249
O 0.6016 -0.9392 -0.2570
C -0.1209 0.2440 -0.5542
C -1.2448 0.0765 -1.5903
C -0.6527 0.6078 -2.8894
N 0.1582 1.7432 -2.4321
C 0.7850 1.3614 -1.1810
C 2.2241 0.9146 -1.3274
O 2.8055 0.8831 -2.3867
C 0.7725 2.4618 -0.0966
O 0.4900 1.7910 1.1124
C -0.5628 0.8942 0.7794
C -0.9363 0.0371 1.9919
C -1.6125 0.9663 3.0044
C -1.9368 -1.0320 1.5563
C 0.2756 -0.6056 2.6658
H 2.1067 -3.5955 -1.5360
H 1.4073 -3.3763 0.0743
H 2.7839 -2.3912 -0.4320
H 0.0060 -2.3020 -1.7006
H 1.3810 -1.2914 -2.1562
H -2.0883 0.7019 -1.3015
H -1.5972 -0.9495 -1.6571
H -1.4152 0.9492 -3.5873
H -0.0550 -0.1623 -3.3885
H 0.8700 1.9761 -3.1145
H 2.7360 0.6681 -0.3831
H -0.0137 3.1779 -0.3542
H 1.7208 2.9849 0.0212
H -1.4466 1.5001 0.5284
H -2.5105 1.4204 2.5814
H -0.9354 1.7630 3.3091
H -1.9043 0.4035 3.8917
H -1.4778 -1.7487 0.8774
H -2.8016 -0.5844 1.0609
H -2.3005 -1.5732 2.4304
H -0.0531 -1.1185 3.5712
H 1.0018 0.1542 2.9498
H 0.7629 -1.3242 2.0143

Rotational constants (GHz): 0.668, 0.420, 0.362

**CCO[C@]12CCS[C@H](C(C)C)N[C@H]1C[C@@H](N)CC2, C14H28N2OS**

46
CCO[C@]12CCS[C@H](C(C)C)N[C@H]1C[C@@H](N)CC2
C -0.1558 1.8643 -3.8019
C -0.4976 1.6655 -2.3436
O 0.6913 1.2785 -1.6862
C 0.7038 1.2428 -0.2546
C 2.0068 0.5083 0.0483
C 2.0487 -0.9508 -0.3836
S 1.3308 -2.0886 0.8235
C -0.4685 -1.9423 0.4985
C -1.0304 -3.1711 -0.2297
C -0.4160 -3.3782 -1.6075
C -0.8865 -4.4224 0.6252
N -0.7857 -0.7571 -0.2670
C -0.5672 0.5732 0.3082
C -0.6347 0.6467 1.8340
C -0.5639 2.0823 2.3333
N -0.6951 2.0835 3.7876
C 0.7002 2.7557 1.8074
C 0.7828 2.6765 0.2859
H -1.0468 2.1368 -4.3664
H 0.5859 2.6522 -3.9153
H 0.2526 0.9451 -4.2181
H -1.2598 0.8873 -2.2426
H -0.9015 2.5920 -1.9222
H 2.7810 1.0560 -0.4960
H 2.2462 0.5722 1.1097
H 1.5757 -1.0884 -1.3525
H 3.0845 -1.2814 -0.4598
H -0.9017 -1.9312 1.5068
H -2.1030 -2.9703 -0.3529
H -0.5263 -2.4938 -2.2325
H -0.8935 -4.2203 -2.1083
H 0.6475 -3.6004 -1.5113
H -1.3388 -4.2887 1.6086
H -1.3702 -5.2709 0.1424
H 0.1665 -4.6675 0.7639
H -1.7420 -0.8408 -0.5831
H -1.3958 1.1874 -0.0566
H 0.1827 0.0707 2.2780
H -1.5698 0.2009 2.1776
H -1.4295 2.6243 1.9364
H 0.0810 1.5766 4.1976
H -0.6408 3.0291 4.1450
H 0.7201 3.8007 2.1257
H 1.5677 2.2718 2.2651
H 1.7067 3.1281 -0.0785
H -0.0416 3.2558 -0.1385

Rotational constants (GHz): 0.458, 0.312, 0.234